**Bond lengths and angles, computed (gas phase, atoms numbered as in the SMILES, hydrogens last)**

**O=C(Nc1cccnc1)c1nnc2ccccc2n1**

bond,length (Å)
O1=C2,1.212
C2-N3,1.360
N3-C4,1.399
C4:C5,1.393
C5:C6,1.389
C6:C7,1.387
C7:N8,1.337
N8:C9,1.327
C2-C10,1.517
C10:N11,1.364
N11:N12,1.298
N12:C13,1.359
C13:C14,1.415
C14:C15,1.368
C15:C16,1.420
C16:C17,1.369
C17:C18,1.415
C18:N19,1.351
C9:C4,1.399
N19:C10,1.310
C18:C13,1.413
N3-H20,1.010
C5-H21,1.077
C6-H22,1.080
C7-H23,1.082
C9-H24,1.085
C14-H25,1.080
C15-H26,1.080
C16-H27,1.081
C17-H28,1.080

angle,value (degrees)
O1-C2-N3,126.1
O1-C2-C10,121.5
N3-C2-C10,112.5
C2-N3-C4,127.4
N3-C4-C5,124.5
N3-C4-C9,117.1
C5-C4-C9,118.4
C4-C5-C6,117.5
C5-C6-C7,119.8
C6-C7-N8,123.0
C7-N8-C9,117.2
N8-C9-C4,124.0
C2-C10-N11,115.9
C2-C10-N19,117.4

**O=C(Nc1cccnc1Br)N[C@H]1CCCN[C@H]2CC[C@H]21**

bond,length (Å)
O1=C2,1.220
C2-N3,1.390
N3-C4,1.386
C4:C5,1.397
C5:C6,1.388
C6:C7,1.384
C7:N8,1.338
N8:C9,1.309
C9-Br10,1.910
C2-N11,1.358
N11-C12,1.453
C12-C13,1.546
C13-C14,1.529
C14-C15,1.524
C15-N16,1.465
N16-C17,1.456
C17-C18,1.542
C18-C19,1.548
C19-C20,1.548
C9:C4,1.406
C20-C12,1.525
C20-C17,1.559
N3-H21,1.007
C5-H22,1.077
C6-H23,1.080
C7-H24,1.081
N11-H25,1.011
C12-H26,1.089
C13-H27,1.091
C13-H28,1.091
C14-H29,1.091
C14-H30,1.091
C15-H31,1.097
C15-H32,1.092
N16-H33,1.013
C17-H34,1.098
C18-H35,1.090
C18-H36,1.088
C19-H37,1.088
C19-H38,1.088
C20-H39,1.090

angle,value (degrees)
O1-C2-N3,123.4
O1-C2-N11,124.4
N3-C2-N11,112.2
C2-N3-C4,127.2
N3-C4-C5,124.7
N3-C4-C9,119.6
C5-C4-C9,115.7
C4-C5-C6,119.1
C5-C6-C7,119.7
C6-C7-N8,122.0
C7-N8-C9,117.8
N8-C9-Br10,115.4
N8-C9-C4,125.7
Br10-C9-C4,118.9